**Vibrations, computed (isolated molecules, harmonic)**

**C=CO[C@@H](/C=C\C)C(C)C, C9H16O**

Frequencies (harmonic, cm-1): 42, 58, 86, 132, 150, 172, 195, 220, 239, 258, 302, 364, 384, 426, 486, 494, 570, 624, 708, 733, 826, 879, 926, 933, 942, 965, 978, 990, 999, 1030, 1047, 1063, 1127, 1167, 1187, 1208, 1238, 1267, 1304, 1339, 1350, 1362, 1392, 1403, 1416, 1421, 1443, 1449, 1490, 1496, 1498, 1500, 1509, 1522, 1677, 1720, 3022, 3029, 3030, 3035, 3040, 3092, 3100, 3106, 3127, 3128, 3140, 3144, 3164, 3181, 3200, 3277
Zero-point energy: 607.2 kJ/mol
Entropy at 298.15 K (vibrations below 60 cm^-1 counted as 60): 452.4 J/(mol K)
Rotational constants (GHz): 1.338, 1.212, 0.742

**C=CO[C@@H](/C=C\C)CC#N, C8H11NO**

Frequencies (harmonic, cm-1): 52, 62, 103, 113, 130, 170, 198, 236, 284, 342, 370, 432, 463, 530, 584, 635, 710, 741, 841, 873, 928, 943, 988, 989, 995, 1012, 1060, 1066, 1115, 1152, 1219, 1236, 1275, 1307, 1349, 1355, 1381, 1421, 1443, 1449, 1479, 1488, 1497, 1680, 1718, 2302, 3042, 3057, 3072, 3105, 3125, 3132, 3151, 3170, 3181, 3212, 3276
Zero-point energy: 456.0 kJ/mol
Entropy at 298.15 K (vibrations below 60 cm^-1 counted as 60): 436.3 J/(mol K)
Rotational constants (GHz): 1.844, 0.985, 0.729

**C=CO[C@@H](/C=C/C)CCO, C8H14O2**

Frequencies (harmonic, cm-1): 53, 61, 86, 139, 147, 153, 206, 216, 242, 268, 315, 417, 451, 480, 497, 555, 614, 709, 792, 826, 838, 908, 938, 955, 988, 995, 999, 1057, 1071, 1100, 1106, 1138, 1168, 1224, 1231, 1250, 1290, 1325, 1340, 1360, 1380, 1389, 1407, 1420, 1447, 1455, 1470, 1490, 1500, 1520, 1682, 1730, 2989, 3021, 3035, 3044, 3096, 3097, 3098, 3118, 3133, 3145, 3185, 3204, 3283, 3806
Zero-point energy: 548.2 kJ/mol
Entropy at 298.15 K (vibrations below 60 cm^-1 counted as 60): 447.6 J/(mol K)
Rotational constants (GHz): 1.794, 0.798, 0.596

**C=CO[C@@H](/C=C\C)CCO, C8H14O2**

Frequencies (harmonic, cm-1): 31, 45, 70, 116, 128, 170, 194, 205, 252, 284, 313, 366, 442, 485, 526, 601, 626, 711, 735, 794, 834, 918, 927, 938, 991, 998, 999, 1037, 1064, 1071, 1093, 1133, 1156, 1214, 1233, 1244, 1281, 1332, 1353, 1370, 1393, 1403, 1416, 1422, 1445, 1450, 1473, 1492, 1501, 1513, 1676, 1719, 3036, 3041, 3056, 3061, 3094, 3095, 3113, 3130, 3146, 3166, 3181, 3201, 3277, 3843
Zero-point energy: 548.0 kJ/mol
Entropy at 298.15 K (vibrations below 60 cm^-1 counted as 60): 451.1 J/(mol K)
Rotational constants (GHz): 1.466, 0.968, 0.743

**C=CO[C@@H](/C=C/C)CF, C7H11FO**

Frequencies (harmonic, cm-1): 70, 82, 114, 135, 161, 207, 228, 252, 279, 362, 408, 469, 610, 702, 719, 787, 834, 854, 916, 988, 994, 996, 1012, 1072, 1075, 1118, 1154, 1156, 1243, 1285, 1303, 1315, 1336, 1359, 1390, 1419, 1431, 1448, 1490, 1500, 1501, 1680, 1732, 3024, 3035, 3066, 3098, 3121, 3127, 3142, 3167, 3179, 3208, 3274
Zero-point energy: 440.4 kJ/mol
Entropy at 298.15 K (vibrations below 60 cm^-1 counted as 60): 416.1 J/(mol K)
Rotational constants (GHz): 1.890, 1.135, 0.785

**C=CO[C@@H](/C=C\C)CN, C7H13NO**

Frequencies (harmonic, cm-1): 27, 90, 110, 118, 168, 184, 198, 257, 290, 305, 442, 468, 484, 589, 627, 710, 734, 812, 831, 885, 934, 982, 990, 996, 1000, 1047, 1064, 1092, 1114, 1155, 1213, 1238, 1271, 1311, 1349, 1365, 1393, 1400, 1417, 1443, 1450, 1486, 1492, 1501, 1669, 1678, 1718, 3035, 3040, 3053, 3095, 3104, 3131, 3148, 3168, 3181, 3203, 3277, 3502, 3587
Zero-point energy: 506.1 kJ/mol
Entropy at 298.15 K (vibrations below 60 cm^-1 counted as 60): 423.7 J/(mol K)
Rotational constants (GHz): 1.693, 1.321, 0.878